# Computed isomers (isolated molecules, 298.15 K)

## C12H21NO (±0.03 eV)

{"isomer": "C1CC[C@]23OCCC[C@H]2CNC[C@H]3C1", "relative_enthalpy_ev": 1.162}
{"isomer": "CC(=O)N[C@@H]1CCC[C@@H]2CCC[C@@H]2C1", "relative_enthalpy_ev": 0.467}
{"isomer": "CC(=O)[C@@]1(N)C[C@@H]2CC[C@@H](C)C[C@H]2C1", "relative_enthalpy_ev": 0.704}
{"isomer": "OCC[C@@H]1C[C@H]2CN[C@@H]3CCCC[C@]123", "relative_enthalpy_ev": 2.022}
{"isomer": "CC(=O)N[C@@H]1CCC[C@@H]2CCCC[C@H]21", "relative_enthalpy_ev": 0.000}

## C12H24N3OPSi (±0.012 eV)

{"isomer": "CO[C@@H]1CNc2c[nH]nc2[C@H]1[Si](C)(C)CP(C)C", "relative_enthalpy_ev": 0.027}
{"isomer": "CO[C@@H]1CNc2c[nH]nc2[C@@H]1[Si](C)(C)CP(C)C", "relative_enthalpy_ev": 0.000}

## C5H10N2O2 (±0.008 eV)

{"isomer": "CC/C(C[N+](=O)[O-])=N\\C", "relative_enthalpy_ev": 0.000}
{"isomer": "CC/C(C[N+](=O)[O-])=N/C", "relative_enthalpy_ev": 0.072}